# Calculated electron affinities of radicals (gas phase, 298.15 K, machine-learned potential, ±2 kJ/mol)

| radical | anion | electron affinity (kJ/mol) |
| --- | --- | --- |
| [NH]c1cccc(S(=O)(=O)NCCl)c1 | [NH-]c1cccc(S(=O)(=O)NCCl)c1 | 227 |
| [CH2]S(=O)(=O)c1ncco1 | [CH2-]S(=O)(=O)c1ncco1 | 261 |
| [C]#CCC=CCCl | [C-]#CCC=CCCl | 302 |